Proton affinities, calculated (gas phase, 298.15 K, machine-learned potential, ±2 kJ/mol)

CSc1cnc(CN)cn1

ion formed           atom  proton affinity (kJ/mol)
CSc1c[nH+]c(CN)cn1   N     945.8
CSc1cnc(C[NH3+])cn1  N     935.5
CSc1cnc(CN)c[nH+]1   N     918.3
C[SH+]c1cnc(CN)cn1   S     825.5

CSc1cnc(CO)cn1

ion formed          atom  proton affinity (kJ/mol)
CSc1c[nH+]c(CO)cn1  N     924.3
CSc1cnc(CO)c[nH+]1  N     909.1
C[SH+]c1cnc(CO)cn1  S     818.1

CSc1cnc(Cl)cn1

ion formed          atom  proton affinity (kJ/mol)
CSc1c[nH+]c(Cl)cn1  N     872.5
CSc1cnc(Cl)c[nH+]1  N     871.6
C[SH+]c1cnc(Cl)cn1  S     796.0